# Bonds broken and formed, calculated (isolated molecules, 298.15 K, bond dissociation enthalpies in kJ/mol, machine-learned potential, ±2 kJ/mol)

C=COC(C=C)c1ccco1 + F -> C=CF + C=CC(O)c1ccco1; broken C-O in C=COC(C=C)c1ccco1 423.1, F-H in F 570.3; formed C-F in C=CF 519.4, O-H in C=CC(O)c1ccco1 448.8; ΔH 993.4 - 968.2 = 25.2 kJ/mol

CC(C)c1cc2cccc(F)c2[nH]1 + BrBr -> CC(Br)c1cc2cccc(F)c2[nH]1 + CBr; broken C-C in CC(C)c1cc2cccc(F)c2[nH]1 310.9, Br-Br in BrBr 192.5; formed C-Br in CC(Br)c1cc2cccc(F)c2[nH]1 236.6, C-Br in CBr 293.5; ΔH 503.4 - 530.1 = -26.7 kJ/mol